Bond lengths and angles (computed, isolated molecules, atoms numbered as in the SMILES, hydrogens last)

**O=C(Oc1cccnn1)c1nn[nH]n1**

{"bond": "O1=C2", "length_angstrom": 1.196}
{"bond": "C2-O3", "length_angstrom": 1.350}
{"bond": "O3-C4", "length_angstrom": 1.385}
{"bond": "C4:C5", "length_angstrom": 1.393}
{"bond": "C5:C6", "length_angstrom": 1.373}
{"bond": "C6:C7", "length_angstrom": 1.397}
{"bond": "C7:N8", "length_angstrom": 1.326}
{"bond": "N8:N9", "length_angstrom": 1.337}
{"bond": "C2-C10", "length_angstrom": 1.481}
{"bond": "C10:N11", "length_angstrom": 1.354}
{"bond": "N11:N12", "length_angstrom": 1.304}
{"bond": "N12:N13", "length_angstrom": 1.324}
{"bond": "N13:N14", "length_angstrom": 1.314}
{"bond": "N9:C4", "length_angstrom": 1.312}
{"bond": "N14:C10", "length_angstrom": 1.327}

{"angle": "O1-C2-O3", "value_degrees": 125.5}
{"angle": "O1-C2-C10", "value_degrees": 124.4}
{"angle": "O3-C2-C10", "value_degrees": 110.2}
{"angle": "C2-O3-C4", "value_degrees": 116.3}
{"angle": "O3-C4-C5", "value_degrees": 120.4}
{"angle": "O3-C4-N9", "value_degrees": 113.9}
{"angle": "C5-C4-N9", "value_degrees": 125.6}
{"angle": "C4-C5-C6", "value_degrees": 115.5}
{"angle": "C5-C6-C7", "value_degrees": 117.3}
{"angle": "C6-C7-N8", "value_degrees": 123.7}
{"angle": "C7-N8-N9", "value_degrees": 119.1}
{"angle": "N8-N9-C4", "value_degrees": 118.8}
{"angle": "C2-C10-N11", "value_degrees": 125.4}
{"angle": "C2-C10-N14", "value_degrees": 121.8}

**O[C@H](Cc1ccco1)c1ccncc1**

{"bond": "O1-C2", "length_angstrom": 1.413}
{"bond": "C2-C3", "length_angstrom": 1.537}
{"bond": "C3-C4", "length_angstrom": 1.483}
{"bond": "C4:C5", "length_angstrom": 1.359}
{"bond": "C5:C6", "length_angstrom": 1.434}
{"bond": "C6:C7", "length_angstrom": 1.353}
{"bond": "C7:O8", "length_angstrom": 1.361}
{"bond": "C2-C9", "length_angstrom": 1.503}
{"bond": "C9:C10", "length_angstrom": 1.389}
{"bond": "C10:C11", "length_angstrom": 1.391}
{"bond": "C11:N12", "length_angstrom": 1.335}
{"bond": "N12:C13", "length_angstrom": 1.336}
{"bond": "C13:C14", "length_angstrom": 1.388}
{"bond": "O8:C4", "length_angstrom": 1.365}
{"bond": "C14:C9", "length_angstrom": 1.392}

{"angle": "O1-C2-C3", "value_degrees": 110.7}
{"angle": "O1-C2-C9", "value_degrees": 108.8}
{"angle": "C3-C2-C9", "value_degrees": 110.2}
{"angle": "C2-C3-C4", "value_degrees": 111.4}
{"angle": "C3-C4-C5", "value_degrees": 133.5}
{"angle": "C3-C4-O8", "value_degrees": 116.5}
{"angle": "C5-C4-O8", "value_degrees": 109.9}
{"angle": "C4-C5-C6", "value_degrees": 106.5}
{"angle": "C5-C6-C7", "value_degrees": 105.9}
{"angle": "C6-C7-O8", "value_degrees": 110.7}
{"angle": "C7-O8-C4", "value_degrees": 107.0}
{"angle": "C2-C9-C10", "value_degrees": 122.1}
{"angle": "C2-C9-C14", "value_degrees": 120.2}
{"angle": "C10-C9-C14", "value_degrees": 117.7}

**O=C(O)/C=C/C=C/CF**

{"bond": "O1=C2", "length_angstrom": 1.206}
{"bond": "C2-O3", "length_angstrom": 1.351}
{"bond": "C2-C4", "length_angstrom": 1.472}
{"bond": "C4=C5", "length_angstrom": 1.341}
{"bond": "C5-C6", "length_angstrom": 1.447}
{"bond": "C6=C7", "length_angstrom": 1.338}
{"bond": "C7-C8", "length_angstrom": 1.488}
{"bond": "C8-F9", "length_angstrom": 1.381}

{"angle": "O1-C2-O3", "value_degrees": 122.5}
{"angle": "O1-C2-C4", "value_degrees": 126.1}
{"angle": "O3-C2-C4", "value_degrees": 111.4}
{"angle": "C2-C4-C5", "value_degrees": 120.2}
{"angle": "C4-C5-C6", "value_degrees": 123.6}
{"angle": "C5-C6-C7", "value_degrees": 122.3}
{"angle": "C6-C7-C8", "value_degrees": 124.4}
{"angle": "C7-C8-F9", "value_degrees": 111.3}

**O=C(O)/C=C\C=C/CF**

{"bond": "O1=C2", "length_angstrom": 1.207}
{"bond": "C2-O3", "length_angstrom": 1.351}
{"bond": "C2-C4", "length_angstrom": 1.474}
{"bond": "C4=C5", "length_angstrom": 1.346}
{"bond": "C5-C6", "length_angstrom": 1.451}
{"bond": "C6=C7", "length_angstrom": 1.344}
{"bond": "C7-C8", "length_angstrom": 1.489}
{"bond": "C8-F9", "length_angstrom": 1.391}

{"angle": "O1-C2-O3", "value_degrees": 122.0}
{"angle": "O1-C2-C4", "value_degrees": 127.7}
{"angle": "O3-C2-C4", "value_degrees": 110.3}
{"angle": "C2-C4-C5", "value_degrees": 125.3}
{"angle": "C4-C5-C6", "value_degrees": 126.8}
{"angle": "C5-C6-C7", "value_degrees": 124.4}
{"angle": "C6-C7-C8", "value_degrees": 127.1}
{"angle": "C7-C8-F9", "value_degrees": 109.1}

**O=C(O)/C=C\C=C\CF**

{"bond": "O1=C2", "length_angstrom": 1.207}
{"bond": "C2-O3", "length_angstrom": 1.353}
{"bond": "C2-C4", "length_angstrom": 1.472}
{"bond": "C4=C5", "length_angstrom": 1.345}
{"bond": "C5-C6", "length_angstrom": 1.450}
{"bond": "C6=C7", "length_angstrom": 1.339}
{"bond": "C7-C8", "length_angstrom": 1.488}
{"bond": "C8-F9", "length_angstrom": 1.379}

{"angle": "O1-C2-O3", "value_degrees": 121.9}
{"angle": "O1-C2-C4", "value_degrees": 127.6}
{"angle": "O3-C2-C4", "value_degrees": 110.5}
{"angle": "C2-C4-C5", "value_degrees": 124.8}
{"angle": "C4-C5-C6", "value_degrees": 127.6}
{"angle": "C5-C6-C7", "value_degrees": 120.4}
{"angle": "C6-C7-C8", "value_degrees": 124.6}
{"angle": "C7-C8-F9", "value_degrees": 111.5}